**Calculated reaction enthalpies from bond strengths (gas phase, 298.15 K, bond dissociation enthalpies in kJ/mol, ±2 kJ/mol)**

O=Cc1nnc(O)s1 + N → NO + O=Cc1nncs1: ΔH 188.8 kJ/mol
  broken: O-C in O=Cc1nnc(O)s1 485.3, N-H in N 448.6
  formed: O-N in NO 265.9, C-H in O=Cc1nncs1 479.2